Geometry, computed (isolated molecules, Å, at the energy minimum):

**CS(=O)(=O)CNc1cccc(S)c1, C8H11NO2S2**

Rotational constants (GHz): 1.167, 0.343, 0.302

24
CS(=O)(=O)CNc1cccc(S)c1 C8H11NO2S2
C -0.655 -0.304 2.294
S 1.061 -0.605 2.585
O 1.182 -1.707 3.494
O 1.686 0.655 2.879
C 1.730 -1.144 0.999
N 1.810 -0.096 0.027
C 0.683 0.275 -0.718
C 0.469 1.625 -1.009
C -0.615 2.003 -1.786
C -1.512 1.060 -2.275
C -1.298 -0.286 -1.987
S -2.371 -1.562 -2.559
C -0.203 -0.679 -1.220
H -1.054 0.025 3.252
H -1.133 -1.228 1.981
H -0.766 0.474 1.544
H 1.143 -1.989 0.654
H 2.723 -1.502 1.271
H 2.306 0.703 0.395
H 1.148 2.370 -0.617
H -0.773 3.050 -2.004
H -2.361 1.367 -2.867
H -3.162 -0.773 -3.293
H -0.037 -1.732 -1.040

**CS(=O)(=O)c1cccc(NCBr)c1, C8H10BrNO2S**

Rotational constants (GHz): 0.805, 0.309, 0.248

23
CS(=O)(=O)c1cccc(NCBr)c1 C8H10BrNO2S
C 1.887 -2.462 0.454
S 0.146 -2.431 0.757
O -0.507 -2.955 -0.406
O -0.089 -3.004 2.049
C -0.205 -0.701 0.848
C -0.183 -0.062 2.079
C -0.417 1.311 2.106
C -0.663 2.007 0.934
C -0.689 1.348 -0.300
N -0.981 2.080 -1.453
C -0.781 1.548 -2.730
Br 1.146 1.212 -3.199
C -0.453 -0.024 -0.341
H 2.399 -1.999 1.292
H 2.092 -1.938 -0.475
H 2.158 -3.513 0.371
H -0.003 -0.628 2.980
H -0.411 1.840 3.048
H -0.848 3.073 0.967
H -0.785 3.064 -1.373
H -1.115 2.237 -3.493
H -1.243 0.576 -2.849
H -0.458 -0.580 -1.266

**CS(=O)(=O)c1cccc(NCC(F)(F)F)c1, C9H10F3NO2S**

Rotational constants (GHz): 0.802, 0.276, 0.230

26
CS(=O)(=O)c1cccc(NCC(F)(F)F)c1 C9H10F3NO2S
C -1.968 2.665 -0.730
S -0.276 2.591 -1.235
O -0.234 1.953 -2.519
O 0.294 3.891 -1.045
C 0.443 1.493 -0.053
C 0.938 2.006 1.138
C 1.453 1.107 2.066
C 1.473 -0.252 1.798
C 0.983 -0.760 0.586
N 1.097 -2.123 0.339
C 0.418 -2.791 -0.730
C -1.037 -3.106 -0.437
F -1.584 -3.780 -1.452
F -1.152 -3.863 0.662
F -1.769 -2.007 -0.238
C 0.454 0.134 -0.345
H -2.395 1.666 -0.773
H -2.463 3.325 -1.439
H -2.019 3.074 0.275
H 0.931 3.071 1.315
H 1.849 1.467 3.004
H 1.884 -0.938 2.527
H 1.257 -2.685 1.157
H 0.906 -3.744 -0.931
H 0.460 -2.203 -1.644
H 0.057 -0.190 -1.295

**CS(=O)(=O)c1cccc(NCCO)c1, C9H13NO3S**

Rotational constants (GHz): 1.190, 0.303, 0.258

27
CS(=O)(=O)c1cccc(NCCO)c1 C9H13NO3S
C 3.137 1.497 1.826
S 3.128 0.688 0.253
O 2.847 1.683 -0.742
O 4.316 -0.109 0.171
C 1.738 -0.392 0.368
C 1.912 -1.659 0.903
C 0.789 -2.477 1.012
C -0.455 -2.029 0.602
C -0.622 -0.747 0.053
N -1.887 -0.325 -0.319
C -2.039 0.813 -1.201
C -3.503 1.012 -1.502
O -3.975 -0.190 -2.101
C 0.501 0.076 -0.066
H 3.271 0.751 2.604
H 2.202 2.036 1.951
H 3.978 2.186 1.804
H 2.894 -1.996 1.197
H 0.887 -3.475 1.415
H -1.320 -2.673 0.697
H -2.507 -1.079 -0.574
H -1.662 1.712 -0.712
H -1.485 0.682 -2.138
H -3.623 1.859 -2.179
H -4.044 1.216 -0.574
H -4.920 -0.116 -2.239
H 0.442 1.059 -0.508

**CS(=O)(=O)c1cccc(NCF)c1, C8H10FNO2S**

Rotational constants (GHz): 1.106, 0.475, 0.368

23
CS(=O)(=O)c1cccc(NCF)c1 C8H10FNO2S
C -1.124 -2.634 -1.380
S 0.048 -2.545 -0.060
O 1.137 -3.419 -0.381
O -0.673 -2.696 1.169
C 0.634 -0.881 -0.152
C 1.786 -0.605 -0.873
C 2.203 0.721 -0.954
C 1.486 1.725 -0.322
C 0.329 1.432 0.409
N -0.329 2.468 1.076
C -1.537 2.257 1.759
F -2.603 1.966 0.897
C -0.107 0.111 0.482
H -1.915 -1.912 -1.201
H -0.614 -2.439 -2.319
H -1.517 -3.648 -1.360
H 2.339 -1.408 -1.337
H 3.099 0.972 -1.502
H 1.831 2.749 -0.374
H -0.211 3.378 0.667
H -1.808 3.158 2.301
H -1.452 1.412 2.437
H -1.004 -0.164 1.018

**CS(=O)(=O)c1cccc(NC[N+](=O)[O-])c1, C8H10N2O4S**

Rotational constants (GHz): 0.824, 0.378, 0.296

25
CS(=O)(=O)c1cccc(NC[N+](=O)[O-])c1 C8H10N2O4S
C -0.313 1.521 2.812
S 0.710 0.093 2.621
O 0.485 -0.765 3.745
O 2.031 0.544 2.295
C 0.034 -0.692 1.189
C -0.938 -1.668 1.341
C -1.477 -2.241 0.192
C -1.045 -1.843 -1.062
C -0.058 -0.861 -1.203
N 0.379 -0.521 -2.490
C 1.142 0.639 -2.688
N 0.383 1.933 -2.348
O -0.831 1.913 -2.438
O 1.066 2.893 -2.036
C 0.483 -0.276 -0.061
H -1.339 1.202 2.969
H 0.065 2.043 3.689
H -0.222 2.145 1.928
H -1.245 -1.974 2.330
H -2.235 -3.006 0.276
H -1.465 -2.300 -1.949
H -0.310 -0.690 -3.204
H 1.414 0.754 -3.732
H 2.031 0.678 -2.069
H 1.254 0.480 -0.106